Calculated geometry (isolated molecules, Å, at the energy minimum):

CO[C@H]1CC[C@H](C(C)C)C1=O, C9H16O2:

27
C9H16O2
H -0.507 0.913 -3.437
C 1.357 -0.164 -0.695
O 0.090 -2.412 1.876
H -0.810 2.096 0.705
H -0.808 -3.232 3.486
H 0.802 1.841 -2.702
O -1.900 -0.587 0.722
H -0.446 -0.812 -1.650
H 0.580 2.626 -0.255
H 1.900 -0.272 -1.631
H -1.641 -1.794 2.850
C 0.405 -1.206 1.241
H 2.505 -1.438 0.694
H 1.733 0.732 -0.197
C -0.734 -0.606 0.406
H 0.692 -0.440 1.980
C 1.525 -1.376 0.227
H 1.348 -2.301 -0.324
H -1.017 3.287 -0.573
H -0.129 -1.616 3.776
C -0.482 2.379 -0.295
C -0.160 -0.067 -0.897
C -0.672 -2.242 3.061
H -0.750 2.610 -3.017
H -1.842 1.123 -1.346
C -0.761 1.276 -1.311
C -0.278 1.681 -2.698

Rotational constants (GHz): 2.135, 0.682, 0.589

CO[C@H]1CC[C@@H](C(C)C)C1=O, C9H16O2:

27
C9H16O2
H 0.073 -1.690 -1.925
C 0.136 -0.757 -1.369
C 1.082 -0.705 1.640
H -1.311 0.200 -2.674
O -1.722 1.173 1.013
C -0.750 -0.755 -0.117
H 0.069 2.873 1.063
H 1.549 3.501 0.299
H -0.050 3.957 -0.336
O 0.640 2.053 -0.767
C 0.025 -2.881 0.972
H 0.361 -3.342 1.901
H -1.693 -1.261 -0.363
H 0.789 -3.067 0.215
H -1.310 2.305 -1.433
H 1.178 -0.594 -1.098
H 0.946 0.370 1.758
C -0.367 0.445 -2.182
H 1.904 -0.867 0.943
C 0.536 3.154 0.118
C -1.138 0.708 0.063
H -0.891 -3.381 0.657
C -0.196 -1.386 1.161
C -0.619 1.511 -1.136
H -0.961 -1.238 1.927
H 0.339 0.787 -2.936
H 1.383 -1.114 2.604

Rotational constants (GHz): 1.675, 0.830, 0.739

C=C(C)c1ccc(-c2cccs2)o1, C11H10OS:

23
C11H10OS
H -2.162 0.940 -3.391
H 2.475 -0.019 1.243
H 1.562 -0.103 5.489
O 0.235 0.004 -0.238
H -2.931 0.024 -1.044
C 1.885 -0.038 2.145
S -0.124 -0.069 3.731
H 3.472 -0.069 3.686
C 0.890 0.052 -2.976
H -2.439 -0.022 1.646
H 1.135 0.071 -4.028
C -1.974 0.012 -0.555
C -1.536 0.061 -3.546
C -0.758 0.020 -1.175
C 2.417 -0.063 3.461
C 0.513 -0.037 2.131
H -2.168 -0.818 -3.416
C 1.445 -0.081 4.419
C -0.363 -0.014 0.986
H -1.170 0.074 -4.570
C -0.389 0.044 -2.578
C -1.719 -0.009 0.846
H 1.702 0.040 -2.264

Rotational constants (GHz): 2.112, 0.361, 0.309